Geometry and vibrations (computed, gas phase, Å, at the energy minimum):

C=C/C=C(\C(=O)CC#N)c1ccncc1, C12H10N2O

25
C=C/C=C(\C(=O)CC#N)c1ccncc1 C12H10N2O
C 0.635 0.989 -2.240
C -3.847 0.861 1.264
C -0.201 1.450 -1.039
H 1.692 0.994 -1.968
H 4.113 -0.204 1.134
N 3.017 -1.943 1.156
H -2.786 1.815 -0.282
H 0.478 1.702 -3.045
C 0.682 -1.739 0.617
H -4.769 1.395 1.092
C -0.358 0.485 0.086
C 2.067 0.198 0.620
N -0.036 -1.422 -2.999
C 1.805 -2.474 0.974
H 2.222 1.264 0.515
C -2.761 1.082 0.510
C 0.276 -0.357 -2.676
O -0.702 2.552 -1.057
H 1.731 -3.545 1.110
H -0.265 -2.234 0.451
H -3.829 0.143 2.074
H -1.566 -0.382 1.542
C 0.803 -0.363 0.437
C -1.529 0.357 0.748
C 3.128 -0.625 0.977

Harmonic vibrations (cm^-1): 29, 43, 54, 84, 96, 129, 148, 168, 246, 259, 325, 333, 350, 375, 384, 432, 486, 516, 567, 652, 664, 676, 708, 748, 767, 840, 886, 921, 937, 954, 964, 974, 980, 984, 1004, 1009, 1025, 1092, 1106, 1146, 1210, 1227, 1242, 1249, 1292, 1299, 1324, 1346, 1375, 1440, 1452, 1459, 1529, 1595, 1623, 1645, 1672, 1750, 2299, 3071, 3138, 3144, 3149, 3169, 3178, 3186, 3203, 3211, 3249
Zero-point energy: 501.2 kJ/mol
Entropy at 298.15 K (vibrations below 60 cm^-1 counted as 60): 495.1 J/(mol K)
Rotational constants (GHz): 0.815, 0.453, 0.382

C=C/C=C(/C(=O)CC(C)=O)C(C)C, C11H16O2

29
C=C/C=C(/C(=O)CC(C)=O)C(C)C C11H16O2
H -0.969 -3.425 -2.397
C -1.910 1.817 0.554
H -0.015 -4.320 -1.195
H -3.795 0.900 0.812
H -0.760 -1.903 1.575
H 0.704 1.798 -1.941
H -1.769 -0.310 0.672
C -3.244 1.824 0.692
C -1.158 0.577 0.557
H 0.572 2.500 0.433
C -0.128 -2.133 0.722
C 1.566 1.718 -1.279
C -1.008 -2.611 -0.425
H 2.910 2.457 1.026
H 2.012 1.450 2.161
C 1.125 1.594 0.181
C -0.306 -3.328 -1.544
H 2.178 2.611 -1.407
O 1.842 -1.154 -0.152
C 2.330 1.539 1.122
H 2.153 0.852 -1.576
C 0.177 0.434 0.384
C 0.727 -0.941 0.292
H -3.806 2.745 0.682
H 0.610 -2.806 -1.815
H 2.976 0.699 0.883
H -1.388 2.754 0.425
O -2.203 -2.417 -0.421
H 0.579 -2.920 0.979

Harmonic vibrations (cm^-1): 28, 40, 61, 75, 117, 132, 143, 151, 179, 211, 230, 235, 257, 295, 330, 391, 416, 436, 480, 506, 511, 564, 662, 685, 719, 751, 837, 894, 914, 932, 941, 948, 958, 978, 982, 1017, 1038, 1053, 1122, 1144, 1164, 1197, 1208, 1249, 1272, 1314, 1325, 1346, 1379, 1396, 1401, 1407, 1418, 1462, 1473, 1481, 1489, 1493, 1507, 1509, 1526, 1625, 1676, 1703, 1769, 3036, 3039, 3045, 3067, 3080, 3106, 3108, 3117, 3138, 3143, 3149, 3154, 3168, 3170, 3191, 3247
Zero-point energy: 646.7 kJ/mol
Entropy at 298.15 K (vibrations below 60 cm^-1 counted as 60): 513.9 J/(mol K)
Rotational constants (GHz): 0.859, 0.636, 0.423

C=C/C=C(\C(=O)CC(C)=O)C1CCC1, C12H16O2

30
C=C/C=C(\C(=O)CC(C)=O)C1CCC1 C12H16O2
C -2.091 -1.630 0.057
H -3.009 -1.061 -0.070
O 2.448 0.167 0.679
O -0.058 1.542 -2.734
H -1.208 1.222 3.947
H 1.244 -0.491 -2.132
H 2.375 3.029 -1.447
H 0.348 2.102 4.418
C 0.108 -0.224 0.432
H -1.984 -1.918 1.103
H 0.746 3.712 -1.721
H 1.131 2.821 -0.229
C -1.839 -2.844 -0.863
C -0.187 1.489 3.708
C -0.331 0.248 1.618
C 0.864 1.594 -1.951
C 1.484 0.081 -0.056
C 1.304 2.880 -1.306
H -0.996 -0.446 -1.386
H 0.199 -2.579 -1.824
C 1.630 0.342 -1.549
C -0.780 -1.018 -0.480
H -2.301 -2.702 -1.839
H 1.420 1.322 2.362
H 2.693 0.479 -1.745
H 0.202 -2.932 -0.081
H -2.097 -3.829 -0.483
C 0.392 1.066 2.575
H -1.359 0.030 1.887
C -0.347 -2.452 -0.892

Harmonic vibrations (cm^-1): 21, 30, 52, 72, 89, 110, 131, 133, 146, 174, 222, 275, 315, 345, 365, 405, 465, 475, 505, 550, 568, 662, 686, 714, 773, 798, 826, 855, 902, 917, 926, 942, 943, 961, 972, 1006, 1013, 1029, 1040, 1061, 1128, 1136, 1160, 1192, 1202, 1233, 1253, 1260, 1267, 1270, 1281, 1284, 1294, 1320, 1348, 1396, 1401, 1456, 1463, 1470, 1483, 1486, 1492, 1518, 1627, 1675, 1730, 1775, 3040, 3043, 3056, 3061, 3073, 3076, 3111, 3116, 3121, 3138, 3144, 3146, 3146, 3167, 3208, 3244
Zero-point energy: 663.7 kJ/mol
Entropy at 298.15 K (vibrations below 60 cm^-1 counted as 60): 518.7 J/(mol K)
Rotational constants (GHz): 0.669, 0.609, 0.403

C=C/C=C(\C(=O)CC(C)=O)[C@@H]1CO1, C10H12O3

25
C=C/C=C(\C(=O)CC(C)=O)[C@@H]1CO1 C10H12O3
C 1.829 0.384 0.362
H -0.827 -2.234 -1.732
H -2.896 -3.470 -2.196
O 0.912 -0.842 -1.446
H 2.713 -0.227 0.196
C -1.731 -2.025 -1.183
H -2.635 -0.844 0.377
H 3.849 1.566 -1.325
H -0.711 0.920 3.556
O -2.130 0.731 1.985
H 2.758 2.834 -1.935
O 1.599 2.757 0.321
C -0.856 0.741 1.352
C 0.683 -0.295 -0.383
H -3.776 -2.481 -0.906
C 2.809 1.833 -1.518
H 1.625 0.485 1.425
H -0.991 -0.792 2.926
C 2.045 1.774 -0.227
C -1.005 0.275 2.738
C -2.862 -2.698 -1.443
H 2.414 1.095 -2.216
H -0.442 1.733 1.207
C -0.669 -0.223 0.228
C -1.706 -0.998 -0.162

Harmonic vibrations (cm^-1): 24, 44, 74, 81, 106, 136, 155, 168, 179, 197, 277, 318, 346, 397, 405, 475, 508, 538, 545, 647, 664, 706, 786, 842, 867, 899, 918, 943, 961, 969, 1006, 1022, 1040, 1055, 1101, 1115, 1138, 1169, 1188, 1193, 1234, 1266, 1273, 1296, 1316, 1354, 1400, 1444, 1457, 1472, 1481, 1486, 1523, 1622, 1665, 1723, 1772, 3045, 3082, 3108, 3117, 3145, 3146, 3153, 3154, 3169, 3209, 3227, 3248
Zero-point energy: 525.1 kJ/mol
Entropy at 298.15 K (vibrations below 60 cm^-1 counted as 60): 490.6 J/(mol K)
Rotational constants (GHz): 1.042, 0.564, 0.397

C=C/C=C(\C(=O)CC(C)=O)N(C)C, C10H15NO2

28
C=C/C=C(\C(=O)CC(C)=O)N(C)C C10H15NO2
H -0.813 -0.785 3.582
C 0.380 -0.085 -0.694
C 1.633 -0.405 -1.098
H 1.892 -0.244 -2.137
C -0.715 0.948 1.397
C 3.927 -1.174 -0.756
H -2.615 0.518 -1.971
C -0.011 -0.239 0.746
H 0.045 1.440 2.008
H -2.237 -0.216 -0.421
H -1.075 1.639 0.641
H -2.449 -0.328 4.151
H 4.151 -1.038 -1.806
H 4.715 -1.548 -0.121
H 2.512 -1.066 0.786
C -1.875 0.486 2.264
H -1.888 -1.103 -1.920
N -0.583 0.522 -1.504
H 0.699 1.469 -2.850
O -3.002 0.487 1.819
H -0.994 1.360 -3.347
C -1.549 0.015 3.650
C -0.180 0.828 -2.860
H -1.094 0.830 4.214
O 0.268 -1.229 1.389
H 0.046 -0.071 -3.448
C 2.710 -0.899 -0.263
C -1.897 -0.113 -1.450

Harmonic vibrations (cm^-1): 36, 38, 82, 100, 112, 142, 152, 164, 181, 206, 228, 239, 298, 308, 357, 383, 395, 420, 500, 504, 520, 580, 630, 671, 673, 805, 832, 884, 904, 915, 932, 975, 1021, 1027, 1052, 1080, 1088, 1124, 1145, 1172, 1179, 1223, 1262, 1270, 1302, 1325, 1338, 1394, 1401, 1449, 1458, 1465, 1479, 1483, 1484, 1492, 1503, 1514, 1529, 1620, 1670, 1737, 1773, 2972, 2991, 3044, 3056, 3088, 3096, 3119, 3135, 3139, 3146, 3150, 3167, 3175, 3204, 3244
Zero-point energy: 615.8 kJ/mol
Entropy at 298.15 K (vibrations below 60 cm^-1 counted as 60): 505.8 J/(mol K)
Rotational constants (GHz): 1.079, 0.539, 0.385

C=C/C=C(/C(=O)CC(C)=O)c1ccc(OC)cc1, C15H16O3

34
C=C/C=C(/C(=O)CC(C)=O)c1ccc(OC)cc1 C15H16O3
C 0.312 -0.233 -0.393
H -4.203 -0.744 1.868
O 2.019 2.095 -2.691
C 0.707 -0.556 0.911
O 1.876 2.502 0.847
C -1.562 -1.103 1.508
H 2.910 -0.127 -2.662
H 1.747 -0.448 1.187
H 1.636 -2.453 -1.023
C 1.301 0.237 -1.395
H -3.011 -0.878 -0.077
H -4.237 -2.051 3.071
H 3.997 -2.306 -2.979
C -1.977 -0.787 0.216
C 3.283 -2.746 -2.295
H 0.559 3.625 -1.410
C -1.036 -0.357 -0.718
C -0.213 -0.984 1.851
O -2.387 -1.531 2.497
C 0.409 2.618 -1.019
C 1.318 1.682 -1.791
C -3.754 -1.692 2.169
C 0.734 2.633 0.467
H -0.053 2.960 2.423
C 2.341 -1.996 -1.707
H -3.884 -2.424 1.370
H 0.088 -1.229 2.859
C -0.419 2.828 1.410
H -1.060 1.945 1.360
C 2.218 -0.576 -1.958
H 3.360 -3.806 -2.105
H -1.364 -0.126 -1.724
H -0.635 2.341 -1.171
H -1.018 3.687 1.106

Harmonic vibrations (cm^-1): 22, 37, 56, 70, 77, 87, 100, 127, 130, 166, 168, 188, 214, 263, 267, 302, 320, 356, 369, 406, 421, 463, 471, 495, 529, 571, 580, 605, 641, 680, 698, 724, 757, 817, 829, 834, 855, 896, 938, 940, 959, 961, 975, 985, 1003, 1028, 1031, 1035, 1080, 1126, 1151, 1182, 1184, 1196, 1205, 1213, 1221, 1267, 1284, 1320, 1326, 1330, 1335, 1374, 1396, 1442, 1448, 1458, 1470, 1480, 1483, 1507, 1517, 1552, 1615, 1626, 1660, 1670, 1745, 1773, 3022, 3033, 3058, 3091, 3105, 3114, 3148, 3161, 3162, 3163, 3173, 3176, 3190, 3208, 3219, 3245
Zero-point energy: 719.9 kJ/mol
Entropy at 298.15 K (vibrations below 60 cm^-1 counted as 60): 577.1 J/(mol K)
Rotational constants (GHz): 0.538, 0.316, 0.234